Computed dissociation curves (isolated molecules, molecules kept rigid in the shapes that they have in contact, zero with the same shapes far apart, from a machine-learned potential, ±0.1 kcal/mol)

C=C[C@@H](Br)CC and O=c1cccc[nH]1, Br···H

distance (Å),energy (kcal/mol)
2.14,-4.2
2.34,-7.9
2.54,-8.8
2.74,-8.3
2.94,-7.4
3.24,-5.8
3.54,-4.4
4.04,-2.8
4.54,-1.9
5.54,-0.9
6.54,-0.5
8.54,-0.2

O=C[O-] and OCCO, O···H

distance (Å),energy (kcal/mol)
1.22,-13.7
1.42,-24.8
1.62,-27.1
1.82,-25.9
2.02,-23.4
2.32,-19.4
2.62,-15.9
3.12,-11.6
3.62,-8.8
4.62,-5.5
5.62,-3.7
7.62,-2.0

[C-]#N and c1ccoc1, N···C

distance (Å),energy (kcal/mol)
2.76,-5.9
2.96,-8.3
3.16,-8.8
3.36,-8.5
3.56,-7.8
3.86,-6.6
4.16,-5.4
4.66,-3.9
5.16,-2.9
6.16,-1.6
7.16,-1.0
9.16,-0.5

C=CC[C@@H]1C=N1 and F, N···H

distance (Å),energy (kcal/mol)
1.37,-2.3
1.57,-8.5
1.77,-9.8
1.97,-9.2
2.17,-7.9
2.47,-5.9
2.77,-4.3
3.27,-2.6
3.77,-1.7
4.77,-0.8
5.77,-0.4
7.77,-0.2